**Computed conformers (gas phase, atoms numbered as in the SMILES, hydrogens last, ±0.1 kcal/mol)**

**C=C[C@@H](N/C=C/c1ccco1)S(C)(=O)=O**

| conformer | shape | ΔE (kcal/mol) |
| --- | --- | --- |
| 1 | C1-C2-C3-N4 9°; C2-C3-N4-C5 -145°; C3-N4-C5-C6 15°; C5-C6-C7-C8 -178°; C2-C3-S12-C13 169° | 0.00 |
| 2 | C1-C2-C3-N4 3°; C2-C3-N4-C5 -79°; C3-N4-C5-C6 154°; C5-C6-C7-C8 180°; C2-C3-S12-C13 168° | 0.32 |
| 3 | C1-C2-C3-N4 132°; C2-C3-N4-C5 -73°; C3-N4-C5-C6 -12°; C5-C6-C7-C8 -179°; C2-C3-S12-C13 171° | 0.49 |
| 4 | C1-C2-C3-N4 10°; C2-C3-N4-C5 -169°; C3-N4-C5-C6 -159°; C5-C6-C7-C8 179°; C2-C3-S12-C13 -73° | 1.36 |
| 5 | C1-C2-C3-N4 9°; C2-C3-N4-C5 -146°; C3-N4-C5-C6 14°; C5-C6-C7-C8 -3°; C2-C3-S12-C13 169° | 1.54 |

**C=C[C@@H](N/C=C\c1ccco1)S(C)(=O)=O**

| conformer | shape | ΔE (kcal/mol) |
| --- | --- | --- |
| 1 | C1-C2-C3-N4 142°; C2-C3-N4-C5 -147°; C3-N4-C5-C6 -157°; C5-C6-C7-C8 -180°; C2-C3-S12-C13 -178° | 0.00 |
| 2 | C1-C2-C3-N4 -13°; C2-C3-N4-C5 -68°; C3-N4-C5-C6 -153°; C5-C6-C7-C8 -179°; C2-C3-S12-C13 -58° | 0.11 |
| 3 | C1-C2-C3-N4 129°; C2-C3-N4-C5 -162°; C3-N4-C5-C6 -163°; C5-C6-C7-C8 180°; C2-C3-S12-C13 58° | 0.81 |
| 4 | C1-C2-C3-N4 7°; C2-C3-N4-C5 -148°; C3-N4-C5-C6 -158°; C5-C6-C7-C8 -21°; C2-C3-S12-C13 172° | 0.86 |
| 5 | C1-C2-C3-N4 2°; C2-C3-N4-C5 -155°; C3-N4-C5-C6 -162°; C5-C6-C7-C8 179°; C2-C3-S12-C13 49° | 1.63 |